# Conformers of C=C(/C=C/S)c1ccc(C(F)(F)F)cc1, computed (isolated molecules, atoms numbered as in the SMILES, hydrogens last, machine-learned potential, ±0.004 eV)

| conformer | shape | ΔE (eV) |
| --- | --- | --- |
| 1 | C1-C2-C3-C4 -180°; C3-C4-S5-H20 0°; C1-C2-C6-C7 -92°; C8-C9-C10-F11 -151° | 0.000 |
| 2 | C1-C2-C3-C4 180°; C3-C4-S5-H20 0°; C1-C2-C6-C7 -89°; C8-C9-C10-F11 31° | 0.000 |
| 3 | C1-C2-C3-C4 180°; C3-C4-S5-H20 180°; C1-C2-C6-C7 -89°; C8-C9-C10-F11 -89° | 0.008 |
| 4 | C1-C2-C3-C4 -38°; C3-C4-S5-H20 -4°; C1-C2-C6-C7 -34°; C8-C9-C10-F11 136° | 0.039 |
| 5 | C1-C2-C3-C4 37°; C3-C4-S5-H20 -156°; C1-C2-C6-C7 -146°; C8-C9-C10-F11 44° | 0.040 |